# Calculated enthalpies of homolysis of C=CC(C=O)CC(C=C)OC(C)=O (gas phase, 298.15 K, ±2 kJ/mol)

bond	radicals formed	enthalpy of homolysis (kJ/mol)
C-C	[CH]=C (vinyl radical) + C=CC(C[CH]C=O)OC(C)=O	380.4
C-C	C=C[CH]CC(C=C)OC(C)=O + [CH]=O (formyl radical)	285.0
C-C	C=C[CH]C=O + [CH2]C(C=C)OC(C)=O	298.0
C-C	[CH2]C(C=C)C=O + C=C[CH]OC(C)=O	316.3
C-C	C=CC(C=O)C[CH]OC(C)=O + [CH]=C (vinyl radical)	418.1
C-O	C=C[CH]CC(C=C)C=O + CC([O])=O	320.0
C-O	C=CC([O])CC(C=C)C=O + C[C]=O (acetyl radical)	422.9
C-C	C=CC(C=O)CC(C=C)O[C]=O + [CH3] (methyl radical)	392.9
C-H	[CH]=CC(C=O)CC(C=C)OC(C)=O + [H] (hydrogen atom)	465.8
C-H	C=[C]C(C=O)CC(C=C)OC(C)=O + [H] (hydrogen atom)	456.3
C-H	C=C[C](C=O)CC(C=C)OC(C)=O + [H] (hydrogen atom)	315.5
C-H	C=CC([C]=O)CC(C=C)OC(C)=O + [H] (hydrogen atom)	376.9
C-H	C=CC([CH]C(C=C)OC(C)=O)C=O + [H] (hydrogen atom)	422.4
C-H	C=C[C](CC(C=C)C=O)OC(C)=O + [H] (hydrogen atom)	356.2
C-H	C=[C]C(CC(C=C)C=O)OC(C)=O + [H] (hydrogen atom)	459.7
C-H	[CH]=CC(CC(C=C)C=O)OC(C)=O + [H] (hydrogen atom)	467.9
C-H	[CH2]C(=O)OC(C=C)CC(C=C)C=O + [H] (hydrogen atom)	414.5